## Geometry and vibrations (calculated, gas phase, Å, at the energy minimum)

### CCO[C@H]1NCCC[C@H](/N=C/n2ccnc2)N1, C11H19N5O

36
CCO[C@H]1NCCC[C@H](/N=C/n2ccnc2)N1
H 0.142 -1.242 -1.754
C -0.343 1.508 -0.919
C -0.588 -0.661 3.335
C -2.274 2.536 -2.122
H 3.181 -1.622 -1.565
C 2.245 -1.214 -1.189
H 0.547 1.775 -3.503
N -0.915 1.461 0.203
H -1.392 -0.880 4.039
N -1.287 2.630 -4.156
O 2.188 -1.655 0.159
H 0.094 1.760 1.959
H -1.968 0.751 2.450
H 0.987 -2.780 -1.967
C -1.182 0.066 2.132
H 1.761 -2.695 2.063
C -2.431 2.900 -3.426
H -0.648 -2.609 2.460
N 1.078 0.244 0.990
C 1.088 -1.698 -2.042
H -3.296 3.340 -3.889
C 0.086 -1.980 2.987
N 1.308 -1.803 2.213
C 1.099 -1.196 0.915
H -2.911 2.580 -1.259
H 0.125 -0.016 3.856
H 1.273 -1.443 -3.086
N -0.995 2.026 -2.038
H 2.322 -0.125 -1.214
H 0.670 1.166 -1.111
C -0.456 2.111 -3.296
H 0.153 -1.516 0.454
H 0.359 -2.499 3.905
C -0.176 0.903 1.338
H 1.819 0.528 1.616
H -1.663 -0.651 1.462

Vibrational wavenumbers, cm⁻¹: 29, 37, 61, 78, 88, 120, 151, 162, 203, 218, 252, 280, 301, 324, 333, 347, 387, 426, 468, 508, 532, 553, 573, 626, 650, 664, 755, 765, 792, 795, 813, 829, 861, 888, 898, 901, 912, 922, 981, 998, 1013, 1041, 1048, 1069, 1083, 1088, 1097, 1107, 1127, 1139, 1172, 1179, 1193, 1207, 1230, 1251, 1268, 1300, 1309, 1321, 1330, 1332, 1362, 1374, 1382, 1392, 1395, 1399, 1405, 1418, 1425, 1434, 1483, 1490, 1495, 1497, 1507, 1509, 1515, 1523, 1530, 1555, 1733, 2941, 2967, 3032, 3036, 3041, 3043, 3045, 3083, 3085, 3094, 3102, 3119, 3128, 3139, 3249, 3264, 3303, 3537, 3551
Zero-point energy: 819 kJ/mol
Entropy at 298.15 K (vibrations below 60 cm^-1 counted as 60): 531.3 J/(mol K)
Rotational constants (GHz): 0.805, 0.274, 0.218

### CCO[C@H]1NCCC[C@@H](/N=C\n2ccnc2)N1, C11H19N5O

36
CCO[C@H]1NCCC[C@@H](/N=C\n2ccnc2)N1
H -3.220 -0.486 -4.091
H 1.997 -1.863 -0.467
N 0.980 -0.917 2.500
H 1.826 0.072 0.807
H 1.536 3.664 2.882
C -0.008 -1.087 -0.567
H 1.943 2.371 0.772
C -2.111 -1.161 -1.676
C 1.597 -2.185 2.131
H 0.809 -2.955 -1.142
C -1.342 1.207 -2.077
H 0.347 -0.503 -1.425
H 2.643 -2.056 1.810
H -0.821 1.307 -1.140
H -0.962 -0.545 1.142
N -1.994 0.038 -2.401
C 0.918 0.057 1.435
H 1.479 -0.496 3.273
H 1.272 -3.919 0.951
H 1.607 -2.806 3.026
H 0.202 2.381 0.449
H -0.193 3.686 2.524
C 0.852 -2.915 1.021
O 0.794 1.286 2.094
H -3.035 -1.683 -1.899
H -2.607 2.090 -4.834
N -1.306 -1.685 -0.852
C 0.978 -2.236 -0.339
H 0.937 4.539 1.466
C -2.312 1.549 -3.953
C 0.953 2.407 1.241
C 0.800 3.651 2.081
N -1.514 2.129 -2.985
H -0.201 -3.027 1.289
C -2.633 0.273 -3.608
N -0.213 -0.181 0.564

Vibrational wavenumbers, cm⁻¹: 38, 44, 46, 54, 99, 115, 120, 176, 186, 205, 238, 253, 289, 298, 312, 374, 392, 432, 485, 524, 544, 576, 615, 632, 666, 692, 738, 766, 807, 819, 826, 835, 874, 877, 902, 910, 915, 947, 956, 970, 1002, 1044, 1056, 1081, 1094, 1099, 1121, 1125, 1147, 1158, 1172, 1186, 1190, 1197, 1222, 1255, 1263, 1289, 1300, 1307, 1323, 1333, 1360, 1376, 1378, 1386, 1400, 1404, 1420, 1428, 1435, 1448, 1487, 1488, 1493, 1496, 1501, 1510, 1514, 1524, 1534, 1559, 1718, 2917, 2939, 2984, 2996, 3034, 3046, 3051, 3066, 3081, 3085, 3094, 3132, 3136, 3149, 3255, 3261, 3282, 3506, 3540
Zero-point energy: 819 kJ/mol
Entropy at 298.15 K (vibrations below 60 cm^-1 counted as 60): 535.9 J/(mol K)
Rotational constants (GHz): 0.611, 0.325, 0.224

### COC(=O)/C=C/CNC(C)=O, C7H11NO3

22
COC(=O)/C=C/CNC(C)=O
C 2.420 0.611 1.085
H -1.511 2.046 -0.154
H 3.563 -1.169 0.914
H -2.784 -1.354 -3.498
C -0.765 1.323 0.158
C -1.932 -0.264 -1.269
O -1.819 -1.542 -1.671
C -0.847 0.087 -0.330
H -0.192 2.326 1.939
H -0.132 -0.684 -0.081
H -3.813 -1.863 -2.151
N 1.173 0.797 1.604
H 2.662 -1.080 2.441
H -2.606 -2.996 -2.821
C 3.221 -0.507 1.705
H 0.909 2.551 0.589
C 0.287 1.816 1.102
H 4.099 -0.076 2.181
O -2.812 0.473 -1.640
C -2.827 -1.960 -2.597
O 2.865 1.308 0.193
H 0.839 0.158 2.301

Vibrational wavenumbers, cm⁻¹: 18, 37, 43, 61, 94, 135, 155, 192, 228, 248, 295, 322, 418, 424, 447, 578, 619, 642, 696, 762, 831, 887, 951, 963, 998, 1014, 1056, 1059, 1067, 1155, 1186, 1203, 1227, 1268, 1306, 1312, 1341, 1404, 1412, 1463, 1478, 1480, 1496, 1496, 1508, 1557, 1716, 1756, 1782, 3047, 3059, 3065, 3096, 3143, 3147, 3150, 3167, 3180, 3208, 3663
Zero-point energy: 471 kJ/mol
Entropy at 298.15 K (vibrations below 60 cm^-1 counted as 60): 474.3 J/(mol K)
Rotational constants (GHz): 2.220, 0.449, 0.403